Enthalpies of homolysis, calculated (gas phase, 298.15 K, ±2 kJ/mol)

O=[N+]([O-])CCC(Cl)[N+](=O)[O-]:

bond,radicals formed,enthalpy of homolysis (kJ/mol)
C-N,O=[N+]([O-])CC[CH]Cl + O=[N+][O-],219
C-N,O=[N+][O-] + [CH2]CC(Cl)[N+](=O)[O-],248
C-Cl,O=[N+]([O-])[CH]CC[N+](=O)[O-] + [Cl],315
C-C,[CH2]C[N+](=O)[O-] + O=[N+]([O-])[CH]Cl,358
C-C,[CH2][N+](=O)[O-] + [CH2]C(Cl)[N+](=O)[O-],373
C-H,O=[N+]([O-])CC[C](Cl)[N+](=O)[O-] + [H],389
C-H,O=[N+]([O-])[CH]CC(Cl)[N+](=O)[O-] + [H],411
C-H,O=[N+]([O-])C[CH]C(Cl)[N+](=O)[O-] + [H],421

COC1CC(=O)N(C)C1:

bond,radicals formed,enthalpy of homolysis (kJ/mol)
C-O,[CH3] + CN1CC([O])CC1=O,352
C-O,C[O] + CN1C[CH]CC1=O,354
C-H,COC1[CH]N(C)C(=O)C1 + [H],385
C-H,[CH2]N1CC(OC)CC1=O + [H],390
C-N,COC1C[N]C(=O)C1 + [CH3],393
C-H,CO[C]1CC(=O)N(C)C1 + [H],397
C-H,[CH2]OC1CC(=O)N(C)C1 + [H],401
C-H,COC1[CH]C(=O)N(C)C1 + [H],406

N#CCNS(=O)(=O)CCN:

bond,radicals formed,enthalpy of homolysis (kJ/mol)
N-S,N#CC[NH] + NCC[S](=O)=O,328
C-S,N#CCN[S](=O)=O + [CH2]CN,340
C-N,[CH2]C#N + [NH]S(=O)(=O)CCN,342
C-N,[CH2]CS(=O)(=O)NCC#N + [NH2],373
C-C,[CH2]S(=O)(=O)NCC#N + [CH2]N,376
C-H,N#C[CH]NS(=O)(=O)CCN + [H],383
C-H,N#CCNS(=O)(=O)C[CH]N + [H],396
C-H,N#CCNS(=O)(=O)[CH]CN + [H],424
N-H,N#CCNS(=O)(=O)CC[NH] + [H],434
N-H,N#CC[N]S(=O)(=O)CCN + [H],448
C-C,[C]#N + [CH2]NS(=O)(=O)CCN,478

CC1CC(S)C(=O)O1:

bond,radicals formed,enthalpy of homolysis (kJ/mol)
C-S,CC1C[CH]C(=O)O1 + [SH],287
C-H,CC1C[C](S)C(=O)O1 + [H],352
S-H,CC1CC([S])C(=O)O1 + [H],371
C-C,[CH3] + O=C1O[CH]CC1S,381
C-H,C[C]1CC(S)C(=O)O1 + [H],404
C-H,CC1[CH]C(S)C(=O)O1 + [H],415
C-H,[CH2]C1CC(S)C(=O)O1 + [H],431

C=CCNCC(N)=O:

bond,radicals formed,enthalpy of homolysis (kJ/mol)
C-N,[CH2]C=C + [NH]CC(N)=O,284
C-H,C=C[CH]NCC(N)=O + [H],329
C-C,[CH2]NCC=C + N[C]=O,342
C-N,C=CC[NH] + [CH2]C(N)=O,342
C-H,C=CCN[CH]C(N)=O + [H],363
C-C,[CH]=C + [CH2]NCC(N)=O,393
N-H,C=CC[N]CC(N)=O + [H],396
C-N,C=CCNC[C]=O + [NH2],416
C-H,C=[C]CNCC(N)=O + [H],455
C-H,[CH]=CCNCC(N)=O + [H],466
N-H,C=CCNCC([NH])=O + [H],480

Sc1cnc(S)cn1:

bond,radicals formed,enthalpy of homolysis (kJ/mol)
S-H,[S]c1cnc(S)cn1 + [H],349
C-S,[SH] + Sc1cn[c]cn1,356
C-H,Sc1[c]nc(S)cn1 + [H],451